Calculated enthalpies of isomers (isolated molecules, 298.15 K, from a machine-learned potential, ±0.015 eV)

C9H10N2O2:

isomer: relative enthalpy (eV)
C=C/C=C(\NC(C)=O)C(=O)CC#N: 0.000
C=C/C=C(/NC(C)=O)C(=O)CC#N: 0.074

C8H12N2:

N#CC[C@H]1C=CCC[C@@H]1N: 0.000
N#C[C@H]1C=CCC[C@@H]1CN: 0.125
N#CC/C(=C\CN)C1CC1: 1.320
CN(C)/C=C(\C#N)C1CC1: 1.452
N#CC[C@H]1N[C@@H]1C1CCC1: 1.566
C1=CN(C2CCC2)C=CN1: 1.747